# Conformers, computed (isolated molecules, atoms numbered as in the SMILES, hydrogens last, ±0.4 kJ/mol)

## Cn1cnc(C(=O)N[C@@]23CCC[C@@H]2[C@H]2CCN[C@@H]2OC3)n1

conformer: shape | energy above the lowest (kJ/mol)
1: N4-C5-C6-O7 180°; C5-C6-N8-C9 179°; C6-N8-C9-C10 -170°; N8 on C9 equatorial; C10 on C9 axial; C12 on C13 equatorial; C15 on C14 equatorial; N17 on C18 equatorial | 0.00
2: N4-C5-C6-O7 -179°; C5-C6-N8-C9 -178°; C6-N8-C9-C10 62°; N8 on C9 equatorial; C10 on C9 axial; C12 on C13 equatorial; C15 on C14 equatorial; N17 on C18 equatorial | 3.31
3: N4-C5-C6-O7 2°; C5-C6-N8-C9 -179°; C6-N8-C9-C10 -171°; N8 on C9 equatorial; C10 on C9 axial; C12 on C13 equatorial; C15 on C14 equatorial; N17 on C18 equatorial | 6.36
4: N4-C5-C6-O7 -174°; C5-C6-N8-C9 -174°; C6-N8-C9-C10 -57° | 8.72
5: N4-C5-C6-O7 -177°; C5-C6-N8-C9 -176°; C6-N8-C9-C10 -64° | 12.50

## Cn1cnc(C(=O)N[C@@]23CCC[C@H]2[C@@H]2CCN[C@@H]2OC3)n1

1: N4-C5-C6-O7 179°; C5-C6-N8-C9 -178°; C6-N8-C9-C10 66° | 0.00
2: N4-C5-C6-O7 179°; C5-C6-N8-C9 174°; C6-N8-C9-C10 69°; N8 on C9 axial; C10 on C9 equatorial; C12 on C13 equatorial; C15 on C14 equatorial; N17 on C18 axial | 2.38
3: N4-C5-C6-O7 -1°; C5-C6-N8-C9 -180°; C6-N8-C9-C10 67° | 6.26
4: N4-C5-C6-O7 5°; C5-C6-N8-C9 -175°; C6-N8-C9-C10 66° | 6.32

## CN(C)c1cc(CCO)n[nH]1

1: C1-N2-C4-C5 153°; C5-C6-C7-C8 129°; C6-C7-C8-O9 67°; C7-C8-O9-H23 -49°; hydrogen bond O9-H···N10 2.03 Å | 0.00
2: C1-N2-C4-C5 -146°; C5-C6-C7-C8 83°; C6-C7-C8-O9 -61°; C7-C8-O9-H23 58° | 5.90
3: C1-N2-C4-C5 11°; C5-C6-C7-C8 78°; C6-C7-C8-O9 -180°; C7-C8-O9-H23 -64° | 11.64
4: C1-N2-C4-C5 146°; C5-C6-C7-C8 -50°; C6-C7-C8-O9 68°; C7-C8-O9-H23 66° | 13.35
5: C1-N2-C4-C5 -17°; C5-C6-C7-C8 -108°; C6-C7-C8-O9 177°; C7-C8-O9-H23 176° | 13.54